Computed bonds broken and formed (isolated molecules, 298.15 K, bond dissociation enthalpies in kcal/mol, machine-learned potential, ±0.5 kcal/mol)

COC1CCN(CO)C1 + hydrogen, [H][H] → OCN1CCC(O)C1 + methane, C; broken O-C in COC1CCN(CO)C1 78.9, H-H in hydrogen, [H][H] 104.1; formed O-H in OCN1CCC(O)C1 102.2, C-H in methane, C 104.7; ΔH 183.0 - 206.9 = -23.9 kcal/mol

COC1CCN(SC)C1 + chlorine, ClCl → COC1(Cl)CCN(SC)C1 + hydrogen chloride, Cl; broken C-H in COC1CCN(SC)C1 96.1, Cl-Cl in chlorine, ClCl 57.8; formed C-Cl in COC1(Cl)CCN(SC)C1 85.3, H-Cl in hydrogen chloride, Cl 103.0; ΔH 153.9 - 188.3 = -34.4 kcal/mol